Calculated enthalpies of isomers (gas phase, 298.15 K):

**C10H13NO (±2 kJ/mol)**

isomer: enthalpy above the lowest of these (kJ/mol)
NCCC(=O)Cc1ccccc1: 0
N=C(CCO)Cc1ccccc1: 19
C=CC[C@@H]1CC[C@@H](CC#N)C1=O: 63
C/N=C(\C)c1ccc(OC)cc1: 78
COC/N=C/Cc1ccccc1: 98
COC/C=N/Cc1ccccc1: 118
c1ccc(CN2CCCO2)cc1: 182
C#CCC/N=C(\CC#CC)OC: 376

**C14H22N4OS (±1.3 kJ/mol)**

CC(C)[C@@]12CCCC[C@@H]1S[C@H](CO)Nc1nncnc12: 0
CC(C)[C@@]12CCCC[C@@H]1S[C@@H](CO)Nc1nncnc12: 3
CC(C)[C@@]12CCCC[C@H]1S[C@H](CO)Nc1nncnc12: 19
CC(C)[C@@]12CCCC[C@H]1S[C@@H](CO)Nc1nncnc12: 24

**C6H11NOS (±0.8 kJ/mol)**

C[C@@H]1CC[C@@H](/C=N/O)S1: 0
C[C@@H]1CC[C@H](/C=N/O)S1: 1
C[C@@H]1CC[C@@H](/C=N\O)S1: 5
C[C@@H]1CC[C@H](/C=N\O)S1: 5

**C10H12O2 (±2 kJ/mol)**

Cc1ccc([C@@H]2O[C@H]2CO)cc1: 0
OCC[C@@H]1O[C@H]1c1ccccc1: 8
OC[C@@H]1O[C@H]1Cc1ccccc1: 10
CO[C@@H]1O[C@H]1c1ccc(C)cc1: 27
c1coc([C@@H]2O[C@H]2C2CCC2)c1: 143

**C14H16FNO (±1.1 kJ/mol)**

O=C(c1ccccc1F)[C@@H]1C[C@H]2CCC[C@H]2N1: 0
O=C(c1ccccc1F)[C@@H]1C[C@@H]2CCC[C@@H]2N1: 6
O=C(c1ccccc1F)[C@@H]1C[C@@H]2CCC[C@H]2N1: 42
O=C(c1ccccc1F)[C@@H]1C[C@H]2CCC[C@@H]2N1: 45

**C11H9NO (±2 kJ/mol)**

N#C[C@H]1C=C[C@H](c2ccco2)C=C1: 0
N#C[C@@H]1[C@@H]2[C@@H](Oc3ccccc3)[C@H]12: 98
COC1=C[C@@H]1c1ccc(C#N)cc1: 118

**C10H18BrNO3 (±1 kJ/mol)**

CO[C@@]1(Br)CCCC[C@@H]1[C@@H](/C=N\O)CO: 0
CO[C@@]1(Br)CCCC[C@@H]1[C@H](/C=N/O)CO: 1
CO[C@@]1(Br)CCCC[C@@H]1[C@@H](/C=N/O)CO: 6
CO[C@@]1(Br)CCCC[C@@H]1[C@H](/C=N\O)CO: 8

**C10H10N4OS (±1.1 kJ/mol)**

CCO/C(=N/c1ccccc1)c1nnsn1: 0
CCO/C(=N\c1ccccc1)c1nnsn1: 23